Electron affinities of radicals (calculated, isolated molecules, 298.15 K, from a machine-learned potential, ±0.6 kcal/mol)

radical                          anion                             electron affinity (kcal/mol)
C#CC[N]S(=O)(=O)c1cccc(C2CC2)c1  C#CC[N-]S(=O)(=O)c1cccc(C2CC2)c1  76.7
[C]#CCNS(=O)(=O)c1cccc(C2CC2)c1  [C-]#CCNS(=O)(=O)c1cccc(C2CC2)c1  85.5